## Conformers (computed, isolated molecules, atoms numbered as in the SMILES, hydrogens last, from a machine-learned potential, ±0.4 kJ/mol)

### FC(F)/N=C\C=C/C(F)(F)F

conformer  shape                                                  ΔE (kJ/mol)
1          F1-C2-N4-C5 -176°; N4-C5-C6-C7 -178°; C6-C7-C8-F9 61°  0.0
2          F1-C2-N4-C5 60°; N4-C5-C6-C7 -179°; C6-C7-C8-F9 60°    0.7

### FC(F)/N=C\C=C\C(F)(F)F

conformer  shape                                                 ΔE (kJ/mol)
1          F1-C2-N4-C5 -173°; N4-C5-C6-C7 -179°; C6-C7-C8-F9 0°  0.0
2          F1-C2-N4-C5 154°; N4-C5-C6-C7 44°; C6-C7-C8-F9 121°   9.2
3          F1-C2-N4-C5 53°; N4-C5-C6-C7 69°; C6-C7-C8-F9 119°    20.0

### COc1cc(C(C)=O)co1

conformer  shape                                ΔE (kJ/mol)
1          C1-O2-C3-C4 -1°; C4-C5-C6-C7 180°    0.0
2          C1-O2-C3-C4 0°; C4-C5-C6-C7 0°       5.2
3          C1-O2-C3-C4 178°; C4-C5-C6-C7 -180°  8.7
4          C1-O2-C3-C4 -179°; C4-C5-C6-C7 0°    11.0

### COC(=O)c1cccc2ncccc12

conformer  shape                              ΔE (kJ/mol)
1          C1-O2-C3-O4 -2°; O2-C3-C5-C6 -20°  0.0
2          C1-O2-C3-O4 0°; O2-C3-C5-C6 155°   5.9

### CC(=O)N[C@@H]1[C@H](N(C)C)CC[C@@]2(C#N)CC[C@@H]12

conformer  shape                                                                                  ΔE (kJ/mol)
1          C1-C2-N4-C5 175°; C2-N4-C5-C6 -162°; C5-C6-N7-C8 -179°                                 0.0
2          C1-C2-N4-C5 168°; C2-N4-C5-C6 -133°; C5-C6-N7-C8 162°; hydrogen bond N4-H···N7 2.15 Å  14.4
3          C1-C2-N4-C5 169°; C2-N4-C5-C6 -158°; C5-C6-N7-C8 53°                                   16.1